**Reaction enthalpies from bond strengths, computed (gas phase, 298.15 K, bond dissociation enthalpies in kJ/mol, ±2 kJ/mol)**

CC(=O)NN1CCCCC1=O + hydrogen sulfide (S) -> CC(=O)S + NN1CCCCC1=O: ΔH 41 kJ/mol
  broken: C-N in CC(=O)NN1CCCCC1=O 317, S-H in hydrogen sulfide (S) 380
  formed: C-S in CC(=O)S 310, N-H in NN1CCCCC1=O 346